Conformers of NNCc1[nH]c(C(N)=O)cc1CCCc1onnc1[C@H](Cl)CCBr (computed, isolated molecules, atoms numbered as in the SMILES, hydrogens last, ±0.4 kJ/mol):

| conformer | shape | ΔE (kJ/mol) |
| --- | --- | --- |
| 1 | H25-N1-N2-C3 -106°; N1-N2-C3-C4 60°; N2-C3-C4-N5 -58°; N5-C6-C7-N8 170°; C6-C7-N8-H31 -171° | 0.0 |
| 2 | H25-N1-N2-C3 85°; N1-N2-C3-C4 172°; N2-C3-C4-N5 -114°; N5-C6-C7-N8 -175°; C6-C7-N8-H31 20° | 7.9 |
| 3 | H25-N1-N2-C3 156°; N1-N2-C3-C4 177°; N2-C3-C4-N5 -115°; N5-C6-C7-N8 177°; C6-C7-N8-H31 -14° | 10.0 |
| 4 | H25-N1-N2-C3 -91°; N1-N2-C3-C4 60°; N2-C3-C4-N5 -73°; N5-C6-C7-N8 -177°; C6-C7-N8-H31 16° | 13.7 |
| 5 | H25-N1-N2-C3 -85°; N1-N2-C3-C4 -178°; N2-C3-C4-N5 -40°; N5-C6-C7-N8 -179°; C6-C7-N8-H31 171° | 16.0 |